Calculated positions (Å), relaxed molecules. Atoms in the order of the SMILES, hydrogens last

{"atoms": ["C", "C", "O", "O", "C", "C", "C", "C", "C", "C", "C", "H", "H", "H", "H", "H", "H", "H", "H", "H", "H", "H", "H"],
 "positions": [[-2.369, 1.514, -1.541], [-1.373, 0.502, -1.014], [-2.086, -0.321, -0.124], [-0.832, -0.272, -2.067], [-0.179, 1.177, -0.332], [0.705, 0.201, 0.391], [1.661, -0.55, -0.297], [2.448, -1.479, 0.372], [2.287, -1.677, 1.741], [1.339, -0.938, 2.436], [0.555, -0.004, 1.763], [-1.879, 2.191, -2.237], [-2.798, 2.084, -0.719], [-3.175, 0.994, -2.058], [-1.447, -0.895, 0.313], [-1.555, -0.79, -2.429], [-0.572, 1.913, 0.37], [0.382, 1.709, -1.1], [1.775, -0.406, -1.363], [3.183, -2.051, -0.173], [2.9, -2.401, 2.26], [1.21, -1.082, 3.5], [-0.178, 0.576, 2.308]]}

SMILES: CC(O)(O)Cc1ccccc1

{"atoms": ["Si", "C", "C", "C", "C", "N", "C", "C", "C", "C", "C", "H", "H", "H", "H", "H", "H", "H", "H", "H", "H", "H", "H", "H"],
 "positions": [[1.043, 1.613, 1.782], [1.41, 0.449, 0.37], [2.698, 0.414, -0.163], [2.991, -0.445, -1.216], [1.972, -1.247, -1.701], [0.727, -1.24, -1.212], [0.451, -0.415, -0.199], [-0.956, -0.434, 0.322], [-1.998, -1.378, -0.308], [-3.056, -0.273, -0.105], [-1.905, 0.751, -0.023], [2.331, 2.179, 2.228], [0.4, 0.908, 2.908], [0.156, 2.716, 1.363], [3.473, 1.052, 0.244], [3.982, -0.495, -1.645], [2.154, -1.934, -2.518], [-0.938, -0.567, 1.407], [-1.77, -1.529, -1.36], [-2.156, -2.342, 0.167], [-3.802, -0.133, -0.885], [-3.56, -0.373, 0.856], [-1.987, 1.566, 0.693], [-1.661, 1.156, -1.005]]}

SMILES: [SiH3]c1cccnc1C1CCC1